Calculated conformers (isolated molecules, atoms numbered as in the SMILES, hydrogens last, from a machine-learned potential, ±0.1 kcal/mol):

**CC(C)(C)CC(=O)c1cccc(N)c1**

| conformer | shape | relative energy (kcal/mol) |
| --- | --- | --- |
| 1 | C1-C2-C5-C6 179°; C2-C5-C6-O7 1°; C5-C6-C8-C9 -3°; C11-C12-N13-H29 -28° | 0.00 |
| 2 | C1-C2-C5-C6 -178°; C2-C5-C6-O7 -83°; C5-C6-C8-C9 7°; C11-C12-N13-H29 27° | 0.16 |
| 3 | C1-C2-C5-C6 -179°; C2-C5-C6-O7 -3°; C5-C6-C8-C9 -176°; C11-C12-N13-H29 -155° | 0.62 |
| 4 | C1-C2-C5-C6 61°; C2-C5-C6-O7 83°; C5-C6-C8-C9 173°; C11-C12-N13-H29 156° | 0.81 |

**CC(=O)NC/N=C/CBr**

| conformer | shape | relative energy (kcal/mol) |
| --- | --- | --- |
| 1 | C1-C2-N4-C5 -169°; C2-N4-C5-N6 76°; N4-C5-N6-C7 -111°; N6-C7-C8-Br9 119° | 0.00 |
| 2 | C1-C2-N4-C5 170°; C2-N4-C5-N6 -80°; N4-C5-N6-C7 106°; N6-C7-C8-Br9 116° | 0.47 |
| 3 | C1-C2-N4-C5 178°; C2-N4-C5-N6 173°; N4-C5-N6-C7 -136°; N6-C7-C8-Br9 -119° | 1.93 |
| 4 | C1-C2-N4-C5 -177°; C2-N4-C5-N6 -178°; N4-C5-N6-C7 136°; N6-C7-C8-Br9 120° | 1.95 |
| 5 | C1-C2-N4-C5 177°; C2-N4-C5-N6 166°; N4-C5-N6-C7 -137°; N6-C7-C8-Br9 118° | 2.00 |

**CC(=O)NC/N=C\CBr**

| conformer | shape | relative energy (kcal/mol) |
| --- | --- | --- |
| 1 | C1-C2-N4-C5 -171°; C2-N4-C5-N6 82°; N4-C5-N6-C7 -116°; N6-C7-C8-Br9 -85° | 0.00 |
| 2 | C1-C2-N4-C5 179°; C2-N4-C5-N6 -118°; N4-C5-N6-C7 70°; N6-C7-C8-Br9 -107° | 0.61 |
| 3 | C1-C2-N4-C5 179°; C2-N4-C5-N6 175°; N4-C5-N6-C7 176°; N6-C7-C8-Br9 -108° | 2.05 |

**O=C(O)[C@@H](CCl)Nc1cccs1**

| conformer | shape | relative energy (kcal/mol) |
| --- | --- | --- |
| 1 | O1-C2-O3-H13 1°; O1-C2-C4-C5 -114°; C2-C4-C5-Cl6 60°; C2-C4-N7-C8 -174°; C4-N7-C8-C9 122° | 0.00 |
| 2 | O1-C2-O3-H13 177°; O1-C2-C4-C5 78°; C2-C4-C5-Cl6 -178°; C2-C4-N7-C8 82°; C4-N7-C8-C9 -17° | 0.12 |
| 3 | O1-C2-O3-H13 1°; O1-C2-C4-C5 -110°; C2-C4-C5-Cl6 63°; C2-C4-N7-C8 69°; C4-N7-C8-C9 12° | 0.37 |
| 4 | O1-C2-O3-H13 -176°; O1-C2-C4-C5 25°; C2-C4-C5-Cl6 -170°; C2-C4-N7-C8 -80°; C4-N7-C8-C9 71° | 0.48 |

**CC(C)[C@@H](O)/C=C/c1ccc(C#N)cc1**

| conformer | shape | relative energy (kcal/mol) |
| --- | --- | --- |
| 1 | C1-C2-C4-O5 57°; C2-C4-O5-H24 176°; C2-C4-C6-C7 123°; C6-C7-C8-C9 -8° | 0.00 |
| 2 | C1-C2-C4-O5 170°; C2-C4-O5-H24 179°; C2-C4-C6-C7 116°; C6-C7-C8-C9 -171° | 0.35 |
| 3 | C1-C2-C4-O5 -59°; C2-C4-O5-H24 -171°; C2-C4-C6-C7 -113°; C6-C7-C8-C9 -168° | 0.54 |
| 4 | C1-C2-C4-O5 -61°; C2-C4-O5-H24 -180°; C2-C4-C6-C7 115°; C6-C7-C8-C9 -169° | 0.74 |
| 5 | C1-C2-C4-O5 168°; C2-C4-O5-H24 61°; C2-C4-C6-C7 -131°; C6-C7-C8-C9 -16° | 1.36 |

**CC(C)[C@@H](O)/C=C\c1ccc(C#N)cc1**

| conformer | shape | relative energy (kcal/mol) |
| --- | --- | --- |
| 1 | C1-C2-C4-O5 177°; C2-C4-O5-H24 73°; C2-C4-C6-C7 146°; C6-C7-C8-C9 37° | 0.00 |
| 2 | C1-C2-C4-O5 179°; C2-C4-O5-H24 -52°; C2-C4-C6-C7 142°; C6-C7-C8-C9 -144° | 0.36 |
| 3 | C1-C2-C4-O5 178°; C2-C4-O5-H24 154°; C2-C4-C6-C7 137°; C6-C7-C8-C9 -143° | 0.42 |
| 4 | C1-C2-C4-O5 -67°; C2-C4-O5-H24 178°; C2-C4-C6-C7 125°; C6-C7-C8-C9 -43° | 0.85 |
| 5 | C1-C2-C4-O5 -65°; C2-C4-O5-H24 176°; C2-C4-C6-C7 106°; C6-C7-C8-C9 55° | 1.15 |